Calculated positions (Å), relaxed molecules. Atoms in no particular order

atom x y z
H1 0.29 2.79 1.95
C2 -2.13 0.40 1.87
H3 1.80 -3.93 -2.74
H4 -3.08 0.17 2.32
O5 0.20 -2.82 -2.24
C6 1.65 -0.94 -3.82
H7 -1.35 4.23 2.65
H8 1.31 1.24 0.36
H9 -2.18 4.06 4.21
C10 -1.53 -0.47 0.98
C11 -0.29 -0.18 0.40
C12 1.61 -2.95 -2.29
C13 -1.51 3.58 3.50
C14 -0.24 1.88 1.69
O15 -2.15 2.38 3.12
H16 0.57 -0.87 -3.78
H17 2.20 -0.23 -4.42
C18 2.26 -1.89 -3.14
C19 0.36 -1.07 -0.58
Br20 4.14 -2.07 -3.16
H21 2.03 -2.94 -1.29
H22 -2.03 -1.40 0.74
C23 -1.48 1.59 2.23
H24 -1.39 -2.04 -1.29
H25 -0.55 3.38 3.99
C26 0.34 1.00 0.78
H27 1.43 -0.94 -0.70
C28 -0.31 -1.95 -1.33

SMILES: C=C(Br)CO/C=C/c1ccc(OC)cc1

---

atom x y z
C1 -1.21 -1.37 0.24
H2 -2.05 -1.36 2.85
C3 2.10 1.54 -0.53
C4 -0.08 -0.47 2.39
C5 2.71 3.82 -1.30
H6 1.51 -0.41 0.10
H7 -1.13 -3.84 -1.09
C8 -0.36 -1.60 1.43
C9 -1.13 -0.42 -0.70
C10 -1.00 -1.58 2.80
H11 -1.07 -4.17 0.68
O12 -3.34 -2.14 -1.16
H13 0.11 3.77 -2.14
S14 -2.64 -2.45 0.11
C15 1.19 0.51 -0.37
H16 -2.44 -4.76 -0.30
H17 -1.49 1.91 -1.88
C18 0.41 2.86 -1.64
H19 -0.52 0.48 2.16
C20 -1.71 -3.96 -0.18
C21 -0.12 0.63 -0.84
C22 -0.49 1.81 -1.49
H23 3.11 1.43 -0.17
H24 -1.93 -0.42 -1.44
H25 0.44 -2.32 1.30
F26 2.18 4.93 -1.84
C27 1.70 2.72 -1.15
H28 0.90 -0.43 2.83
F29 3.24 4.17 -0.12
F30 3.73 3.45 -2.09
H31 -0.64 -2.30 3.53

SMILES: C[S@](=O)/C(=C/c1ccc(C(F)(F)F)cc1)C1CC1

---

atom x y z
H1 1.91 1.08 0.86
H2 2.80 -0.28 2.77
F3 -0.60 1.52 0.98
C4 -1.77 0.73 -1.47
C5 -0.41 0.44 -2.04
C6 2.22 -0.77 2.00
C7 1.70 0.02 0.89
H8 -2.54 0.44 -2.19
H9 -2.13 -1.07 -0.34
O10 2.85 -0.82 0.71
H11 1.71 -1.68 2.29
H12 0.41 -1.52 0.25
H13 -1.87 1.80 -1.32
H14 1.54 -0.28 -1.79
C15 -1.99 0.00 -0.15
H16 -0.24 0.68 -3.08
C17 0.58 -0.09 -1.33
C18 0.47 -0.43 0.13
H19 -2.88 0.37 0.35
H20 -0.97 -0.29 1.73
C21 -0.79 0.15 0.76

SMILES: F[C@H]1CCC=C[C@H]1[C@H]1CO1

---

atom x y z
H1 -1.38 -0.73 -0.06
H2 1.98 1.91 -1.62
H3 0.02 -1.49 -1.97
H4 -0.92 3.40 0.32
C5 -0.78 -0.97 0.82
C6 1.10 2.52 -1.40
H7 0.25 -4.37 -0.47
H8 1.43 3.37 -0.81
O9 0.34 -0.05 2.73
C10 0.65 1.16 0.65
H11 1.53 -2.41 -1.87
H12 -1.99 2.02 0.08
C13 0.95 -1.62 -1.40
H14 1.53 -0.71 -1.44
H15 0.98 1.99 1.27
H16 -1.25 -1.50 2.60
H17 -0.26 0.89 -1.28
H18 -1.22 -3.40 -0.69
H19 1.55 0.58 0.41
H20 -1.15 0.88 1.78
H21 -1.55 3.03 -1.29
H22 1.10 -0.59 2.52
H23 -0.80 -4.02 0.92
H24 0.71 2.89 -2.34
C25 -1.17 2.59 -0.37
P26 0.61 -2.13 0.34
C27 0.05 1.72 -0.64
C28 -0.28 0.31 1.49
C29 -0.39 -3.62 -0.01
O30 -1.64 -1.64 1.73

SMILES: CC(C)C[C@H](O)[C@H](O)P(C)C